**Conformers of C[C@H](c1c(P(C)C)ccc2c1CCCC2)N1CC1, calculated (gas phase, atoms numbered as in the SMILES, hydrogens last, machine-learned potential, ±0.004 eV)**

| conformer | shape | energy above the lowest (eV) |
| --- | --- | --- |
| 1 | C1-C2-C3-C4 105°; C3-C4-P5-C6 -82°; C1-C2-N16-C17 -156° | 0.000 |
| 2 | C1-C2-C3-C4 114°; C3-C4-P5-C6 -128°; C1-C2-N16-C17 -86° | 0.021 |
| 3 | C1-C2-C3-C4 -75°; C3-C4-P5-C6 -102°; C1-C2-N16-C17 -150° | 0.028 |
| 4 | C1-C2-C3-C4 98°; C3-C4-P5-C6 -127°; C1-C2-N16-C17 -89° | 0.028 |
| 5 | C1-C2-C3-C4 112°; C3-C4-P5-C6 -128°; C1-C2-N16-C17 -153° | 0.054 |